Proton affinities of CC(O)(C#N)C1CCC1, calculated (gas phase, 298.15 K, from a machine-learned potential, ±0.02 eV)

{"ion_formed": "CC(O)(C#[NH+])C1CCC1", "atom": "N", "proton_affinity_ev": 8.295}
{"ion_formed": "CC([OH2+])(C#N)C1CCC1", "atom": "O", "proton_affinity_ev": 7.788}